Geometry (computed, isolated molecules, Å, at the energy minimum):

43
C14H23N5O
C 0.992 -1.803 -1.437
H -1.286 -1.647 -0.374
C 1.026 -1.142 3.328
N 1.159 1.826 0.942
N -0.705 -1.129 0.271
H -1.506 -2.380 1.717
N 0.125 1.650 -0.031
H 0.022 3.303 1.988
O -0.668 -1.183 -5.386
H -2.175 1.089 -3.807
C -1.014 0.048 3.028
N 1.429 -0.343 4.323
C 0.573 -0.789 -0.371
C -0.056 -0.367 -3.225
C 0.057 -1.778 -2.641
H 1.073 1.119 1.668
C -0.550 -1.902 1.501
H 2.007 -1.565 -1.768
H 1.759 3.225 2.350
C -0.929 -0.424 -4.470
H -0.944 -2.122 -2.358
H -1.953 0.201 2.512
H 0.200 -2.700 1.413
C -0.618 0.884 4.058
H -0.729 1.339 0.432
H -1.481 0.394 -1.782
H 0.935 -0.082 -3.592
H 0.953 1.288 5.476
C -0.479 0.636 -2.154
N -2.022 0.383 -4.499
H 0.404 -2.459 -3.416
H 1.026 -2.805 -1.003
H -0.508 1.652 -2.550
H 1.200 3.899 0.808
C 0.611 0.649 4.672
C -0.176 -0.998 2.643
H -2.558 0.405 -5.348
C 0.496 0.617 -0.985
C 1.017 3.134 1.558
H 1.493 0.879 -1.348
H 1.708 -1.940 3.056
H 1.332 -0.763 0.414
H -1.239 1.705 4.385
SMILES: CNN[C@@H]1C[C@H](C(N)=O)CC[C@@H]1NCc1cccnc1

43
C14H23N5O
H 5.219 1.268 0.986
H -0.231 -2.954 2.685
C 1.119 -0.866 -0.168
H 0.791 -2.689 0.706
C -3.991 0.763 0.067
C 1.225 1.183 -1.614
C -4.435 -0.513 0.382
H 0.375 -1.313 2.977
H 0.637 1.854 -2.243
H -2.680 1.890 -1.219
H -5.150 -0.665 1.180
H 1.138 2.459 0.133
C -3.060 0.910 -0.956
H -1.369 0.855 -3.008
N -0.241 -0.698 -2.182
H 5.102 2.251 2.406
H -0.452 0.518 -0.449
H 3.499 0.577 -0.195
O 2.622 2.427 2.348
H 1.881 -1.362 -0.782
H -1.623 -1.912 0.929
C 0.331 0.072 -1.079
H -4.357 1.617 0.618
H 1.041 0.375 1.586
C -2.611 -0.216 -1.632
H -0.401 -1.636 -1.828
C -1.515 -0.172 -2.669
C 1.888 1.966 -0.489
H -1.806 -0.759 -3.541
H 2.532 2.747 -0.895
C 2.699 1.028 0.403
H 2.387 -0.767 1.571
N 4.657 1.723 1.678
C 3.303 1.798 1.561
C 1.801 -0.083 0.951
H -1.339 -1.669 3.197
N -0.748 -1.493 1.216
H -2.825 -2.352 -1.750
N 0.239 -1.945 0.289
N -4.027 -1.614 -0.259
H 1.982 0.730 -2.260
C -3.143 -1.447 -1.243
C -0.464 -1.885 2.588
SMILES: CNN[C@@H]1C[C@H](C(N)=O)CC[C@H]1NCc1cccnc1

28
C13H13ClO
H 1.459 0.373 -0.286
C 0.251 -3.637 0.878
H -0.222 2.094 -4.267
H -1.352 2.665 -2.957
C -1.121 -3.786 1.014
O -0.672 1.780 1.813
C 0.715 -0.109 2.253
H 1.916 -2.328 1.183
C 0.687 2.150 -2.242
C 0.086 -1.414 1.829
C 0.846 -2.447 1.286
C -1.902 -2.769 1.550
H 0.841 -4.439 0.460
C 0.696 1.085 0.006
H 1.798 -0.169 2.146
H -2.969 -2.905 1.645
C -0.334 2.538 -3.291
C 0.235 1.996 -0.861
H -1.896 -0.787 2.360
Cl -1.874 -5.261 0.508
C -1.293 -1.589 1.952
H -0.539 2.673 -0.510
H 1.477 1.486 -2.561
H 0.470 0.121 3.288
H 1.488 3.782 -3.521
C 0.173 1.016 1.388
H 0.353 4.346 -2.211
C 0.681 3.538 -2.848
SMILES: O=C(/C=C/C1CC1)Cc1ccc(Cl)cc1

28
C13H13ClO
C -0.654 2.912 -0.780
C -1.218 1.831 0.025
C 0.150 -2.671 1.486
H -1.155 0.144 1.253
C 1.368 -0.456 1.652
H -2.361 2.816 -2.207
C -0.567 0.877 0.714
H -0.876 3.641 -2.865
H -2.297 4.291 -0.185
C 1.327 -3.196 -0.976
H -2.304 1.807 0.061
H 2.319 -1.316 -0.725
H -0.309 -2.472 2.446
H 0.873 -0.432 2.624
H 1.777 -3.409 -1.934
H 0.419 2.957 -0.847
C 1.046 -1.750 0.948
C -0.162 -3.847 0.813
H -0.811 5.125 -0.830
Cl 0.044 -5.554 -1.267
C -1.408 4.227 -0.793
C 0.430 -4.097 -0.416
H 2.440 -0.347 1.798
H -0.855 -4.561 1.232
C -1.446 3.349 -1.996
C 0.898 0.721 0.811
O 1.704 1.439 0.248
C 1.628 -2.027 -0.291
SMILES: O=C(/C=C\C1CC1)Cc1ccc(Cl)cc1

25
C8H13NO2S
H 0.847 0.599 -3.534
H -1.422 2.067 1.201
O 3.159 0.199 -2.323
H -0.738 -0.329 2.906
H 2.993 -1.965 -0.750
H 2.369 0.361 0.282
S 1.745 -1.900 -0.267
H 0.435 0.883 2.392
C 1.660 -0.080 -0.412
C -0.245 0.559 -1.730
C -0.755 0.040 0.782
H -1.922 -1.238 -0.532
C 2.052 0.227 -1.849
H -0.713 -2.120 0.411
C -1.850 1.103 0.917
H 0.748 -0.836 2.105
C -1.419 -1.293 0.432
N 0.886 0.497 -2.532
H -2.397 1.227 -0.015
O -1.367 0.680 -2.148
C 0.247 0.523 -0.285
C -0.026 -0.069 2.122
H -2.168 -1.522 1.190
H 0.433 1.581 -0.057
H -2.552 0.806 1.696
SMILES: CC(C)(C)[C@@H]1C(=O)NC(=O)[C@@H]1S

25
C8H13NO2S
O 0.702 -0.742 2.535
N -1.256 0.404 2.248
C 2.041 -1.164 -0.204
H 1.468 0.867 -1.957
H -1.910 3.418 -0.228
H 2.037 -1.625 0.780
H -0.400 -2.241 0.379
H -0.081 -2.472 -1.338
O -2.973 1.727 1.480
H -0.197 0.408 -2.313
C 0.264 0.490 0.449
C -0.009 -0.051 1.851
H 1.117 -0.707 -2.674
H 2.336 -1.912 -0.941
H -1.360 -1.377 -0.832
H -1.639 0.199 3.157
H 1.107 1.180 0.549
C -1.901 1.202 1.329
S -0.643 2.993 -0.323
H -1.557 0.808 -0.723
C -0.358 -1.734 -0.586
C 0.668 -0.602 -0.570
C 0.763 0.034 -1.957
C -1.013 1.271 0.098
H 2.793 -0.374 -0.208
SMILES: CC(C)(C)[C@@H]1C(=O)NC(=O)[C@H]1S